Enthalpies of homolysis of CC(=O)NC1CCCC(O)C1, calculated (isolated molecules, 298.15 K, ±0.5 kcal/mol)

bond: radicals formed; enthalpy of homolysis (kcal/mol)
- C-C: methyl radical, [CH3] + O=[C]NC1CCCC(O)C1; 88.0
- C-N: acetyl radical, C[C]=O + [NH]C1CCCC(O)C1; 97.4
- C-N: CC([NH])=O + OC1C[CH]CCC1; 97.7
- C-O: CC(=O)NC1C[CH]CCC1 + hydroxyl radical, [OH]; 97.3
- C-H: [CH2]C(=O)NC1CCCC(O)C1 + hydrogen atom, [H]; 98.4
- N-H: CC(=O)[N]C1CCCC(O)C1 + hydrogen atom, [H]; 108.7
- C-H: CC(=O)N[C]1CCCC(O)C1 + hydrogen atom, [H]; 93.9
- C-H: CC(=O)NC1[CH]CCC(O)C1 + hydrogen atom, [H]; 100.9
- C-H: CC(=O)NC1C[CH]CC(O)C1 + hydrogen atom, [H]; 99.2
- C-H: CC(=O)NC1CC[CH]C(O)C1 + hydrogen atom, [H]; 99.4
- C-H: CC(=O)NC1CCC[C](O)C1 + hydrogen atom, [H]; 95.5
- O-H: CC(=O)NC1CCCC([O])C1 + hydrogen atom, [H]; 107.5
- C-H: CC(=O)NC1[CH]C(O)CCC1 + hydrogen atom, [H]; 101.7